Bonds broken and formed, computed (gas phase, 298.15 K, bond dissociation enthalpies in kJ/mol, machine-learned potential, ±2 kJ/mol)

C#CCC1C=CCCC1N(C)C + O -> C#CO + CC1C=CCCC1N(C)C; broken C-C in C#CCC1C=CCCC1N(C)C 528.4, O-H in O 496.4; formed C-O in C#CO 512.3, C-H in CC1C=CCCC1N(C)C 425.6; ΔH 1024.8 - 937.9 = 86.9 kJ/mol

C#CCC1C=CCCC1S(C)=O + CCl -> C + C#CCC1C=CC(Cl)CC1S(C)=O; broken H-C in C#CCC1C=CCCC1S(C)=O 356.8, C-Cl in CCl 349.7; formed H-C in C 438.0, C-Cl in C#CCC1C=CC(Cl)CC1S(C)=O 293.5; ΔH 706.5 - 731.5 = -25.0 kJ/mol